# Geometry, computed (gas phase, Å, at the energy minimum)

20
C5H13NSi
H 2.5834 0.8142 -0.7643
H -1.9314 -3.7174 0.1992
N 0.7615 -1.4718 -0.6364
H 2.0705 1.7003 0.6770
H 2.0109 2.4811 -0.9020
C -0.5848 2.0167 -0.0354
H -0.5874 -2.6955 1.9140
C 1.8621 1.5350 -0.3821
H -1.6020 1.6517 -0.1776
C 0.2807 -0.3113 0.1088
C -0.7025 -1.3126 -0.3848
H -1.2340 -1.0341 -1.2890
C 0.4395 1.0233 -0.5680
H -0.4344 2.1867 1.0326
Si -1.5516 -2.4343 0.8225
H 1.1429 -2.1603 0.0047
H -0.4926 2.9778 -0.5402
H 0.2625 0.8563 -1.6338
H 0.4733 -0.3038 1.1796
H -2.7663 -1.8020 1.3752

Structure: CC(C)[C@@H]1N[C@H]1[SiH3]

29
C8H14ClFN2O2S
C 3.6491 0.7943 2.5197
C -0.2886 -0.8523 1.1331
C -1.9521 -0.3510 -0.7023
O 2.6358 -0.2882 0.3613
H -1.8587 -2.2568 -1.3752
S 0.9009 2.4499 -1.0811
C -1.6215 -1.0505 -2.9958
C 0.1562 0.8645 -0.6391
H -2.6525 -0.7546 -3.2293
H -1.3662 -1.9194 -3.5967
H -3.0235 -0.1670 -0.8538
H 0.0050 1.2648 1.4602
H 0.1236 3.1796 -0.2694
N -1.4197 -1.3715 -1.5900
Cl -2.5310 -2.3633 1.0419
O 2.2541 0.9219 2.2144
H 4.2437 1.2671 1.7429
C -1.7497 -0.7812 0.7528
N -1.2829 0.9272 -0.8437
H -1.4974 1.3587 -1.7316
H 3.7858 1.2974 3.4695
H 0.1780 -1.6486 0.5557
H 3.9248 -0.2542 2.5927
H -0.9581 -0.2399 -3.2952
H -0.2143 -1.0893 2.1938
C 0.4049 0.4817 0.8178
H 0.6611 0.1368 -1.2831
F -2.3905 0.1180 1.5557
C 1.8835 0.3257 1.0748

Structure: CN[C@@H]1N[C@@H](S)[C@H](C(=O)OC)C[C@]1(F)Cl

29
C8H14ClFN2O2S
H 4.2893 -0.2926 -1.1554
N 0.8566 1.2395 -0.5338
F 1.1930 0.2326 2.0761
C -0.1708 -1.0942 0.6900
H -0.1100 -1.8506 -0.0931
H -1.2357 0.7623 1.0235
H -1.3702 2.8408 -0.5037
S -1.4382 2.0981 -1.6165
O -2.5535 -1.3253 -1.0985
H -0.3800 0.0300 -1.7976
H 3.0407 1.3310 0.9610
H 1.9885 -0.5145 -1.0137
H 1.2677 1.8490 -1.2283
H 4.5024 -0.6538 0.5603
Cl 2.2648 -1.9737 1.3886
H -4.7244 -1.6852 0.2458
C 1.8295 0.2060 -0.1986
H -5.4047 -0.1740 0.9153
C -0.4351 0.7435 -0.9628
H -0.5549 -1.5707 1.5918
C 1.2245 -0.5840 0.9764
O -3.4202 -0.1008 0.5729
C 4.3085 0.1441 -0.1577
C -1.0883 0.0383 0.2239
H -4.9543 -0.2810 -0.8102
C -2.4171 -0.5434 -0.1909
N 3.0697 0.8761 0.0595
C -4.7116 -0.5998 0.1997
H 5.1339 0.8524 -0.1239

Structure: CN[C@@H]1N[C@H](S)[C@@H](C(=O)OC)C[C@@]1(F)Cl